Proton affinities of CC(=O)CC1CC1=O, computed (gas phase, 298.15 K, ±1.9 kJ/mol)

ion formed          atom  proton affinity (kJ/mol)
CC(=[OH+])CC1CC1=O  O     856